Conformers (computed, isolated molecules, atoms numbered as in the SMILES, hydrogens last, machine-learned potential, ±0.4 kJ/mol)

**ON[C@@H]1CC[C@@H](OCCOC(F)(F)F)[C@H]2CCN[C@@H]21**

{"conformer": "1", "shape": "H20-O1-N2-C3 128°; O1-N2-C3-C4 -80°; C5-C6-O7-C8 -67°; C6-O7-C8-C9 -168°; O7-C8-C9-O10 -79°; N2 on C3 axial; O7 on C6 axial; C16 on C15 equatorial; N18 on C19 equatorial", "delta_e_kj_per_mol": 0.00}
{"conformer": "2", "shape": "H20-O1-N2-C3 127°; O1-N2-C3-C4 -68°; C5-C6-O7-C8 -68°; C6-O7-C8-C9 -164°; O7-C8-C9-O10 -173°; N2 on C3 axial; O7 on C6 axial; C16 on C15 equatorial; N18 on C19 equatorial", "delta_e_kj_per_mol": 10.77}
{"conformer": "3", "shape": "H20-O1-N2-C3 -128°; O1-N2-C3-C4 55°; C5-C6-O7-C8 -134°; C6-O7-C8-C9 175°; O7-C8-C9-O10 81°; N2 on C3 axial; O7 on C6 axial; C16 on C15 equatorial; N18 on C19 equatorial", "delta_e_kj_per_mol": 16.93}
{"conformer": "4", "shape": "H20-O1-N2-C3 -52°; O1-N2-C3-C4 -65°; C5-C6-O7-C8 -79°; C6-O7-C8-C9 -179°; O7-C8-C9-O10 179°; N2 on C3 axial; O7 on C6 axial; C16 on C15 equatorial; N18 on C19 equatorial", "delta_e_kj_per_mol": 20.22}
{"conformer": "5", "shape": "H20-O1-N2-C3 -74°; O1-N2-C3-C4 -155°; C5-C6-O7-C8 -144°; C6-O7-C8-C9 90°; O7-C8-C9-O10 -180°; hydrogen bond O1-H···N18 2.13 Å", "delta_e_kj_per_mol": 25.59}

**ON[C@@H]1CC[C@H](OCCOC(F)(F)F)[C@@H]2CCN[C@@H]21**

{"conformer": "1", "shape": "H20-O1-N2-C3 126°; O1-N2-C3-C4 -171°; C5-C6-O7-C8 81°; C6-O7-C8-C9 -179°; O7-C8-C9-O10 -175°; N2 on C3 equatorial; O7 on C6 axial; C16 on C15 equatorial; N18 on C19 axial; hydrogen bond N18-H···O7 2.22 Å", "delta_e_kj_per_mol": 0.00}
{"conformer": "2", "shape": "H20-O1-N2-C3 128°; O1-N2-C3-C4 173°; C5-C6-O7-C8 154°; C6-O7-C8-C9 -89°; O7-C8-C9-O10 -179°", "delta_e_kj_per_mol": 4.66}
{"conformer": "3", "shape": "H20-O1-N2-C3 126°; O1-N2-C3-C4 -178°; C5-C6-O7-C8 169°; C6-O7-C8-C9 -156°; O7-C8-C9-O10 83°", "delta_e_kj_per_mol": 9.76}
{"conformer": "4", "shape": "H20-O1-N2-C3 -132°; O1-N2-C3-C4 -152°; C5-C6-O7-C8 81°; C6-O7-C8-C9 -156°; O7-C8-C9-O10 69°; N2 on C3 axial; O7 on C6 equatorial; C16 on C15 axial; N18 on C19 equatorial", "delta_e_kj_per_mol": 15.22}
{"conformer": "5", "shape": "H20-O1-N2-C3 128°; O1-N2-C3-C4 -77°; C5-C6-O7-C8 154°; C6-O7-C8-C9 -84°; O7-C8-C9-O10 -66°", "delta_e_kj_per_mol": 17.92}

**COC(=O)N1C[C@@H](OCO)N(C(F)F)C1**

{"conformer": "1", "shape": "C1-O2-C3-O4 0°; O2-C3-N5-C6 -23°; C6-C7-O8-C9 179°; C7-O8-C9-O10 -86°; O8-C9-O10-H24 63°; hydrogen bond O10-H···N11 2.21 Å", "delta_e_kj_per_mol": 0.00}
{"conformer": "2", "shape": "C1-O2-C3-O4 1°; O2-C3-N5-C6 -175°; C6-C7-O8-C9 178°; C7-O8-C9-O10 -86°; O8-C9-O10-H24 64°; hydrogen bond O10-H···N11 2.21 Å", "delta_e_kj_per_mol": 3.70}
{"conformer": "3", "shape": "C1-O2-C3-O4 1°; O2-C3-N5-C6 -174°; C6-C7-O8-C9 176°; C7-O8-C9-O10 58°; O8-C9-O10-H24 -92°", "delta_e_kj_per_mol": 5.44}
{"conformer": "4", "shape": "C1-O2-C3-O4 1°; O2-C3-N5-C6 -179°; C6-C7-O8-C9 -153°; C7-O8-C9-O10 -54°; O8-C9-O10-H24 -54°", "delta_e_kj_per_mol": 8.81}
{"conformer": "5", "shape": "C1-O2-C3-O4 1°; O2-C3-N5-C6 -170°; C6-C7-O8-C9 -86°; C7-O8-C9-O10 -67°; O8-C9-O10-H24 -63°", "delta_e_kj_per_mol": 10.11}